Conformers of C[C@@H]1CNCC[C@@H]2SCS[C@H](/C=N\c3nnn[nH]3)[C@@H]12, computed (isolated molecules, atoms numbered as in the SMILES, hydrogens last, from a machine-learned potential, ±0.4 kJ/mol):

conformer	shape	energy above the lowest (kJ/mol)
1	S10-C11-C12-N13 112°; C12-N13-C14-N15 37°; C6 on C7 equatorial; C12 on C11 equatorial; C2 on C19 equatorial	0.00
2	S10-C11-C12-N13 168°; C12-N13-C14-N15 -21°	8.12
3	S10-C11-C12-N13 94°; C12-N13-C14-N15 -5°	9.48